Calculated positions (Å) and forces (kcal/mol/Å, ±0.2), distorted molecules. Atoms in the order of the SMILES, hydrogens last

# COCC[C@H](C)OC(=O)CB(O)O

Energy above the relaxed shape: 117.2 kcal/mol

Positions:
C1 3.303 0.541 -0.676
O2 2.642 0.747 0.382
C3 2.131 -0.541 0.911
C4 1.110 -0.214 1.959
C5 -0.173 0.350 1.551
C6 -1.152 0.634 2.650
O7 -0.767 -0.502 0.599
C8 -1.429 0.051 -0.334
O9 -1.740 1.229 -0.370
C10 -1.948 -0.942 -1.443
B11 -2.227 -0.471 -2.867
O12 -2.333 0.950 -3.060
O13 -2.139 -1.177 -3.962
H14 4.312 0.211 -0.447
H15 3.578 1.620 -1.162
H16 2.774 -0.069 -1.403
H17 3.034 -0.993 1.390
H18 1.738 -1.147 0.202
H19 0.905 -1.142 2.493
H20 1.550 0.296 2.684
H21 0.091 1.406 1.029
H22 -1.477 -0.330 3.159
H23 -0.669 1.258 3.412
H24 -2.125 1.074 2.387
H25 -1.517 -1.909 -1.266
H26 -3.136 -1.281 -1.066
H27 -2.111 1.398 -2.160
H28 -2.337 -0.908 -4.622

Forces:
C1 103.9 63.4 -135.9
O2 -116.5 -15.3 131.6
C3 55.7 78.9 64.9
C4 -17.7 -90.0 -27.0
C5 0.9 104.6 -30.9
C6 -18.7 -28.6 40.8
O7 32.5 -42.6 18.1
C8 -72.1 14.2 -82.4
O9 9.9 -1.0 -0.6
C10 -67.5 -33.2 84.0
B11 24.8 119.2 -0.6
O12 9.2 -24.6 53.6
O13 148.8 -269.8 503.6
H14 10.3 -23.0 -8.2
H15 -21.7 -53.4 15.0
H16 6.6 -4.7 -11.7
H17 -18.9 -3.0 -8.0
H18 -22.2 -38.0 -61.7
H19 -3.2 -12.8 -2.8
H20 40.7 68.5 67.6
H21 -19.0 -54.6 20.1
H22 16.4 20.2 -10.5
H23 -4.9 -2.4 -3.9
H24 16.2 4.8 -12.0
H25 15.0 -9.0 -8.4
H26 67.3 29.2 -17.3
H27 -18.9 -22.7 -45.8
H28 -156.9 225.4 -531.3

# CC(C)(C)/C(CCO)=N/O

Energy above the relaxed shape: 12.8 kcal/mol

Positions:
C1 -2.168 0.512 -0.131
C2 -0.670 0.688 -0.562
C3 -0.628 0.968 -2.075
C4 -0.104 1.853 0.247
C5 0.042 -0.591 -0.248
C6 0.250 -1.043 1.220
C7 1.608 -0.661 1.850
O8 2.592 -1.590 1.472
N9 0.500 -1.247 -1.246
O10 1.178 -2.432 -0.825
H11 -2.618 -0.315 -0.725
H12 -2.290 0.280 0.897
H13 -2.747 1.374 -0.392
H14 -1.066 0.234 -2.632
H15 0.427 1.180 -2.376
H16 -1.209 1.932 -2.274
H17 -0.737 2.780 0.006
H18 0.961 2.061 -0.009
H19 -0.153 1.708 1.305
H20 -0.492 -0.513 1.801
H21 0.054 -2.096 1.286
H22 1.539 -0.707 2.889
H23 1.902 0.326 1.494
H24 2.389 -1.945 0.536
H25 1.440 -2.800 -1.637

Forces:
C1 11.5 -25.6 -41.4
C2 -31.5 0.8 0.7
C3 25.8 90.8 37.1
C4 0.1 36.7 -31.3
C5 24.3 -14.5 23.1
C6 -7.4 33.4 -13.6
C7 -6.1 -18.3 -65.7
O8 8.0 -27.0 -44.5
N9 0.2 -4.9 2.6
O10 -13.3 19.8 33.9
H11 7.7 8.1 10.0
H12 -0.7 -2.0 21.8
H13 -3.7 17.3 0.6
H14 -19.4 -47.6 -32.9
H15 -19.9 -9.6 -0.2
H16 16.0 -26.2 7.3
H17 23.9 -27.8 7.4
H18 -17.6 -1.2 1.3
H19 -3.0 -5.5 15.3
H20 -9.6 -0.3 3.8
H21 2.6 -11.5 4.0
H22 -3.2 3.6 38.7
H23 -2.6 5.9 7.2
H24 6.7 21.9 51.0
H25 11.2 -16.3 -36.1

# C#CC[C@](N)(O)c1ccc(N)cc1

Energy above the relaxed shape: 128.3 kcal/mol

Positions:
C1 -1.089 -3.038 3.266
C2 -1.087 -2.146 2.542
C3 -0.952 -1.142 1.656
C4 0.219 -1.118 0.692
N5 0.051 -2.270 -0.084
O6 1.406 -1.178 1.394
C7 0.235 0.073 -0.212
C8 -0.680 0.339 -1.482
C9 -0.583 1.403 -2.068
C10 0.282 2.381 -1.819
N11 0.086 3.507 -2.477
C12 1.058 2.427 -0.656
C13 1.037 1.266 0.135
H14 -1.090 -3.913 4.048
H15 -0.841 -0.085 2.279
H16 -1.924 -0.961 0.984
H17 0.850 -2.425 -0.813
H18 0.022 -3.188 0.576
H19 1.172 -1.876 2.245
H20 -1.266 -0.558 -1.676
H21 -1.263 1.333 -2.856
H22 -0.164 3.376 -3.422
H23 1.008 4.148 -2.566
H24 1.725 3.123 -0.559
H25 1.727 1.060 0.771

Forces:
C1 -0.2 -182.0 156.2
C2 2.6 39.8 -44.0
C3 -57.0 183.6 -55.4
C4 -4.2 -15.9 -11.1
N5 21.7 -112.7 -37.4
O6 10.1 -52.1 107.0
C7 -14.4 113.4 -49.6
C8 55.9 -267.1 241.9
C9 -33.9 91.4 -120.9
C10 39.6 39.4 86.0
N11 80.0 134.6 -58.6
C12 -85.5 -134.0 -33.3
C13 -110.5 -49.8 -112.0
H14 -1.4 56.3 -51.1
H15 -8.9 -56.0 -32.6
H16 43.8 -11.8 35.5
H17 -42.0 11.2 47.0
H18 4.8 65.3 -48.1
H19 28.1 65.7 -79.3
H20 -6.4 14.3 -12.0
H21 -17.8 34.5 -44.6
H22 -16.2 -4.9 -25.6
H23 -64.6 -42.0 15.2
H24 81.5 92.9 21.5
H25 94.9 -13.9 105.5

# CC(=O)O/C=C\C=N\[C@H]1CO1

Energy above the relaxed shape: 9.6 kcal/mol

Positions:
C1 3.552 -0.903 0.716
C2 2.541 -1.803 0.085
O3 2.688 -2.921 -0.277
O4 1.370 -1.114 -0.138
C5 0.301 -1.815 -0.724
C6 -0.882 -1.166 -0.942
C7 -1.108 0.142 -0.589
N8 -2.263 0.726 -0.837
C9 -2.470 2.079 -0.461
C10 -2.740 2.396 0.946
O11 -1.551 2.730 0.334
H12 3.674 -0.008 0.123
H13 4.478 -1.437 0.832
H14 3.198 -0.595 1.731
H15 0.496 -2.870 -0.950
H16 -1.667 -1.769 -1.361
H17 -0.348 0.763 -0.133
H18 -2.927 2.646 -1.282
H19 -3.424 3.265 1.108
H20 -2.687 1.635 1.712

Forces:
C1 -11.8 1.8 28.6
C2 -13.2 24.7 -11.0
O3 8.5 -27.8 -0.8
O4 -19.1 -8.3 -4.3
C5 -0.9 14.6 5.4
C6 44.1 -78.8 -3.5
C7 -53.4 98.5 5.2
N8 25.4 -28.5 -1.3
C9 -15.4 -29.5 -14.7
C10 -51.2 22.7 5.6
O11 57.0 25.9 -2.8
H12 0.9 3.2 -2.9
H13 6.5 -2.3 -2.1
H14 4.6 -4.5 -19.8
H15 -1.6 14.5 2.0
H16 -5.1 2.1 -3.3
H17 9.6 -5.3 3.7
H18 3.6 -0.8 11.8
H19 13.9 -19.9 5.6
H20 -2.4 -2.3 -1.5

# CO[C@](O)(C[S@](C)=O)B(O)O

Energy above the relaxed shape: 119.2 kcal/mol

Positions:
C1 -1.474 2.229 -0.772
O2 -0.386 1.545 -0.336
C3 -0.546 0.104 -0.519
O4 -1.575 -0.555 -0.090
C5 0.861 -0.512 0.268
S6 0.886 0.079 1.862
C7 2.006 -1.161 2.537
O8 -0.647 -0.464 2.510
B9 -0.443 -0.122 -2.149
O10 -0.957 -1.203 -2.527
O11 0.378 0.425 -2.770
H12 -1.533 2.103 -1.812
H13 -2.306 1.799 -0.093
H14 -1.324 3.229 -0.474
H15 -1.641 -0.440 0.932
H16 0.699 -1.464 0.127
H17 1.785 -0.212 -0.328
H18 2.045 -1.083 3.659
H19 1.480 -2.321 2.254
H20 2.984 -1.052 2.119
H21 -1.755 -1.519 -1.860
H22 0.957 1.046 -2.516

Forces:
C1 -47.4 -21.5 65.5
O2 46.5 -42.8 39.6
C3 115.4 39.5 -42.7
O4 -74.7 -3.9 84.6
C5 -8.5 130.8 -86.4
S6 -88.2 -40.4 76.0
C7 -52.2 -75.1 17.8
O8 92.1 37.4 -46.9
B9 -124.4 -71.2 249.8
O10 -152.1 -147.0 -6.5
O11 159.2 88.7 -224.2
H12 -24.3 0.9 -36.7
H13 5.1 23.7 -44.3
H14 -0.5 29.9 -1.4
H15 9.1 -13.6 -31.7
H16 -12.7 -121.0 2.2
H17 -24.8 -1.9 22.1
H18 -3.5 1.4 -27.9
H19 38.7 81.8 18.9
H20 12.4 -0.2 -8.5
H21 75.7 28.5 -55.8
H22 59.3 75.9 36.7

# O=C(CC(F)F)O/N=C/c1ccccc1

Energy above the relaxed shape: 12.8 kcal/mol

Positions:
O1 -1.965 -0.528 2.207
C2 -1.155 -1.337 2.017
C3 -0.975 -2.640 2.803
C4 -2.306 -3.227 3.104
F5 -2.141 -4.289 3.886
F6 -2.858 -3.689 1.891
O7 -0.111 -1.224 1.126
N8 -0.142 -0.007 0.393
C9 0.783 0.036 -0.471
C10 0.969 1.113 -1.334
C11 0.094 2.238 -1.300
C12 0.308 3.315 -2.205
C13 1.415 3.263 -3.123
C14 2.260 2.176 -3.150
C15 2.014 1.105 -2.256
H16 -0.353 -3.305 2.306
H17 -0.488 -2.358 3.757
H18 -3.011 -2.527 3.537
H19 1.431 -0.838 -0.522
H20 -0.680 2.280 -0.659
H21 -0.330 4.151 -2.171
H22 1.527 4.109 -3.775
H23 3.065 2.110 -3.835
H24 2.687 0.258 -2.291

Forces:
O1 -51.8 41.7 10.3
C2 59.9 -42.0 -5.0
C3 -12.3 52.9 20.4
C4 -9.5 -4.6 -38.2
F5 -4.3 -16.0 13.2
F6 8.6 9.9 27.2
O7 5.6 -1.0 -10.2
N8 -29.3 10.6 20.1
C9 10.8 -67.6 30.9
C10 -5.9 65.3 -37.2
C11 72.6 19.0 -77.9
C12 39.2 -56.4 7.8
C13 -36.7 9.5 24.5
C14 -23.9 -16.3 27.2
C15 9.7 7.5 -9.6
H16 22.2 -30.1 -21.7
H17 -5.9 -2.8 -9.5
H18 -3.2 -1.1 0.8
H19 5.7 2.3 -5.6
H20 -56.3 -0.3 49.7
H21 -13.6 18.9 -1.7
H22 6.1 1.9 -6.3
H23 13.8 0.2 -10.9
H24 -1.6 -1.6 1.7